# Tautomeric equilibria, calculated (gas phase, 298.15 K, ±0.018 eV)

tautomer A: tautomer B, ΔH (A to B) (eV), ΔG (A to B) (eV), B at equilibrium (%)
- c1cc2cnnc-2n[nH]1: c1cc2cn[nH]c2nn1, -0.690, -0.694, >99
- c1cc2cnnc-2[nH]n1: c1cc2cn[nH]c2nn1, -0.521, -0.523, >99
- c1cc2c[nH]nc2nn1: c1cc2cn[nH]c2nn1, -0.335, -0.340, >99
- c1cc2cn[nH]cc-2n1: c1cc2cnncc2[nH]1, -0.160, -0.168, >99
- c1cc2c[nH]ncc-2n1: c1cc2cnncc2[nH]1, -0.190, -0.198, >99
- c1cc2[nH]nnc2cn1: c1cc2n[nH]nc2cn1, 0.041, 0.048, 14
- c1cc2nnnc-2c[nH]1: c1cc2n[nH]nc2cn1, -0.492, -0.487, >99
- c1cc2nn[nH]c2cn1: c1cc2n[nH]nc2cn1, -0.004, 0.002, 48
- c1cc2nnnc-2n[nH]1: c1cc2n[nH]nc2nn1, -0.284, -0.280, >99
- c1cc2[nH]nnc2nn1: c1cc2n[nH]nc2nn1, 0.027, 0.036, 20
- c1cc2nnnc-2[nH]n1: c1cc2n[nH]nc2nn1, -0.198, -0.193, >99
- c1cc2nn[nH]c2nn1: c1cc2n[nH]nc2nn1, 0.128, 0.135, <1
- c1cc2nc(CN=c3[nH]cn[nH]3)cnc2nn1: c1cc2nc(CNc3nnc[nH]3)cnc2nn1, -0.109, -0.120, >99
- c1cc2nc(CN=c3nc[nH][nH]3)cnc2nn1: c1cc2nc(CNc3nnc[nH]3)cnc2nn1, -0.664, -0.689, >99
- c1cc2nc(CNc3ncn[nH]3)cnc2nn1: c1cc2nc(CNc3nnc[nH]3)cnc2nn1, 0.275, 0.274, <1
- c1cc2nc(CNc3nc[nH]n3)cnc2nn1: c1cc2nc(CNc3nnc[nH]3)cnc2nn1, 0.294, 0.291, <1
- c1nc2cc[nH]cc-2n1: c1cc2nc[nH]c2cn1, -0.344, -0.348, >99
- c1cc2[nH]cnc2cn1: c1cc2nc[nH]c2cn1, 0.016, 0.016, 35